**Calculated bond dissociation enthalpies (gas phase, 298.15 K, some bonds left out, machine-learned potential, ±0.5 kcal/mol)**

C#CC1CCSC1:

| bond | radicals formed | bond dissociation enthalpy (kcal/mol) |
| --- | --- | --- |
| C-C | [C]#C + [CH]1CCSC1 | 122.9 |
| C-H | [C]#CC1CCSC1 + hydrogen atom ([H]) | 133.4 |
| C-H | C#C[C]1CCSC1 + hydrogen atom ([H]) | 86.9 |
| C-H | C#CC1[CH]CSC1 + hydrogen atom ([H]) | 99.4 |
| C-H | C#CC1C[CH]SC1 + hydrogen atom ([H]) | 91.3 |
| C-H | C#CC1[CH]SCC1 + hydrogen atom ([H]) | 92.0 |

NC(=O)C=O:

| bond | radicals formed | bond dissociation enthalpy (kcal/mol) |
| --- | --- | --- |
| C-N | amino radical ([NH2]) + O=[C]C=O | 100.5 |
| C-C | N[C]=O + formyl radical ([CH]=O) | 78.1 |
| N-H | [NH]C(=O)C=O + hydrogen atom ([H]) | 117.3 |
| C-H | NC(=O)[C]=O + hydrogen atom ([H]) | 93.1 |

O=c1ccn(C(F)F)cc1:

| bond | radicals formed | bond dissociation enthalpy (kcal/mol) |
| --- | --- | --- |
| C-N | O=C1C=C[N]C=C1 + F[CH]F | 81.2 |
| C-F | O=c1ccn([CH]F)cc1 + fluorine atom ([F]) | 118.4 |
| C-H | O=c1[c]cn(C(F)F)cc1 + hydrogen atom ([H]) | 116.2 |
| C-H | O=c1c[c]n(C(F)F)cc1 + hydrogen atom ([H]) | 112.0 |
| C-H | O=c1ccn([C](F)F)cc1 + hydrogen atom ([H]) | 101.9 |

COc1ccc2cccc(C(N)=O)c2c1:

| bond | radicals formed | bond dissociation enthalpy (kcal/mol) |
| --- | --- | --- |
| C-O | methyl radical ([CH3]) + NC(=O)c1cccc2ccc([O])cc12 | 65.3 |
| C-O | methoxy radical (C[O]) + NC(=O)c1cccc2cc[c]cc12 | 103.6 |
| C-C | COc1ccc2ccc[c]c2c1 + N[C]=O | 100.0 |
| C-N | COc1ccc2cccc([C]=O)c2c1 + amino radical ([NH2]) | 96.3 |
| C-H | [CH2]Oc1ccc2cccc(C(N)=O)c2c1 + hydrogen atom ([H]) | 98.2 |
| C-H | COc1[c]cc2cccc(C(N)=O)c2c1 + hydrogen atom ([H]) | 114.6 |
| C-H | COc1c[c]c2cccc(C(N)=O)c2c1 + hydrogen atom ([H]) | 113.2 |
| C-H | COc1ccc2[c]ccc(C(N)=O)c2c1 + hydrogen atom ([H]) | 113.0 |
| C-H | COc1ccc2c[c]cc(C(N)=O)c2c1 + hydrogen atom ([H]) | 113.2 |
| C-H | COc1ccc2cc[c]c(C(N)=O)c2c1 + hydrogen atom ([H]) | 110.9 |
| N-H | COc1ccc2cccc(C([NH])=O)c2c1 + hydrogen atom ([H]) | 110.3 |
| C-H | COc1[c]c2c(C(N)=O)cccc2cc1 + hydrogen atom ([H]) | 112.4 |

CC(C)(C)C(O)=CC(=O)Cc1ccco1:

| bond | radicals formed | bond dissociation enthalpy (kcal/mol) |
| --- | --- | --- |
| C-C | methyl radical ([CH3]) + C[C](C)C(O)=CC(=O)Cc1ccco1 | 75.1 |
| C-O | CC(C)(C)[C]=CC(=O)Cc1ccco1 + hydroxyl radical ([OH]) | 119.1 |
| C-C | [CH]=C(O)C(C)(C)C + O=[C]Cc1ccco1 | 110.7 |
| C-C | CC(C)(C)C(O)=C[C]=O + [CH2]c1ccco1 | 72.5 |
| C-C | [CH2]C(=O)C=C(O)C(C)(C)C + [c]1ccco1 | 105.6 |
| C-H | [CH2]C(C)(C)C(O)=CC(=O)Cc1ccco1 + hydrogen atom ([H]) | 102.7 |
| O-H | CC(C)(C)C([O])=CC(=O)Cc1ccco1 + hydrogen atom ([H]) | 96.0 |
| C-H | CC(C)(C)C(O)=[C]C(=O)Cc1ccco1 + hydrogen atom ([H]) | 115.4 |
| C-H | CC(C)(C)C(O)=CC(=O)[CH]c1ccco1 + hydrogen atom ([H]) | 78.0 |
| C-H | CC(C)(C)C(O)=CC(=O)Cc1[c]cco1 + hydrogen atom ([H]) | 120.1 |
| C-H | CC(C)(C)C(O)=CC(=O)Cc1c[c]co1 + hydrogen atom ([H]) | 119.8 |
| C-H | CC(C)(C)C(O)=CC(=O)Cc1cc[c]o1 + hydrogen atom ([H]) | 119.9 |

Sc1coc(C2CC2)n1:

| bond | radicals formed | bond dissociation enthalpy (kcal/mol) |
| --- | --- | --- |
| C-S | sulfanyl radical ([SH]) + [c]1coc(C2CC2)n1 | 93.3 |
| C-C | Sc1co[c]n1 + [CH]1CC1 | 123.1 |
| S-H | [S]c1coc(C2CC2)n1 + hydrogen atom ([H]) | 78.1 |
| C-H | Sc1[c]oc(C2CC2)n1 + hydrogen atom ([H]) | 122.3 |
| C-H | Sc1coc([C]2CC2)n1 + hydrogen atom ([H]) | 100.3 |
| C-H | Sc1coc(C2[CH]C2)n1 + hydrogen atom ([H]) | 109.1 |

C1Cc2nn[nH]c2CO1:

| bond | radicals formed | bond dissociation enthalpy (kcal/mol) |
| --- | --- | --- |
| C-H | [CH]1Cc2nn[nH]c2CO1 + hydrogen atom ([H]) | 97.5 |
| C-H | [CH]1COCc2[nH]nnc21 + hydrogen atom ([H]) | 91.9 |
| N-H | C1CC2=C(CO1)[N]N=N2 + hydrogen atom ([H]) | 101.6 |
| C-H | [CH]1OCCc2nn[nH]c21 + hydrogen atom ([H]) | 84.4 |